# Calculated isomers (gas phase, 298.15 K)

## C5H4F4N2O2 (±2 kJ/mol)

isomer: ΔH relative to the lowest isomer listed (kJ/mol)
ONC(F)(F)c1ncc(C(F)F)o1: 126
C[C@@H](OC(F)(F)F)c1nnc(F)o1: 0

## C14H17NO3 (±3 kJ/mol)

CC(=O)ON1CC[C@@H](Cc2ccccc2)CC1=O: 128
COc1ccc([C@@H]2C(=O)NC(=O)[C@H]2C(C)C)cc1: 0
COc1ccc([C@@H]2CC[C@@H](NC(C)=O)C2=O)cc1: 62

## C9H13NO (±2 kJ/mol)

C=C[C@@H]1C(=O)N[C@H]1C1CCC1: 23
C=CC/C(=C\C(N)=O)C1CC1: 0

## C14H23N3 (±1.1 kJ/mol)

CC(C)(C)/C(=N/c1ccn[nH]1)C1CCCCC1: 0
CC(C)(C)/C(=N\c1ccn[nH]1)C1CCCCC1: 12

## C5H11NO (±1.4 kJ/mol)

CC(C)(C)/C=N/O: 42
C/C=C/N(C)CO: 0

## C7H9NOS (±1.9 kJ/mol)

COc1ncccc1SC: 14
CSc1ncccc1CO: 0

## C14H20ClN3O (±1.2 kJ/mol)

C[C@@H]1CCCCN1[C@@H](Cl)Cc1ccnc(/C=N/O)c1: 0
C[C@@H]1CCCCN1[C@H](Cl)Cc1ccnc(/C=N\O)c1: 0
C[C@@H]1CCCCN1[C@H](Cl)Cc1ccnc(/C=N/O)c1: 3
C[C@@H]1CCCCN1[C@@H](Cl)Cc1ccnc(/C=N\O)c1: 3

## C8H12O4 (±0.9 kJ/mol)

COC(=O)C/C(O)=C/CC(C)=O: 0
COC(=O)C/C(O)=C\CC(C)=O: 8